Tautomeric equilibria (calculated, isolated molecules, 298.15 K, from a machine-learned potential, ±1.7 kJ/mol):

tautomer A,tautomer B,ΔH (A to B) (kJ/mol),ΔG (A to B) (kJ/mol)
O=C(O)CCC(=O)CBr,O=C(O)CC=C(O)CBr,37,40
O=C(O)CCC(=O)CBr,OC(O)=CCC(O)=CBr,134,138
O=C(O)CCC(=O)CBr,OC(O)=CC=C(O)CBr,125,126
O=C(O)CCC(=O)CBr,O=C(CBr)CC=C(O)O,97,100
O=C(O)CCC(=O)CCO,O=C(CC=C(O)O)CCO,102,106
O=C(O)CCC(=O)CCO,OCCC(O)=CC=C(O)O,138,140
O=C(O)CCC(=O)CCO,OCC=C(O)CC=C(O)O,137,142
O=C(O)CCC(=O)CCO,O=C(O)CCC(O)=CCO,44,47
O=CCC(=O)CC=O,O=CCC(=O)C=CO,-16,-13
O=CCC(=O)CC=O,O=C(C=CO)C=CO,-36,-26
O=CCC(=O)CC=O,O=CC=C(O)C=CO,11,15
O=CCC(=O)CC=O,O=CC=C(O)CC=O,-14,-11
O=CCC(=O)CCO,O=C(C=CO)CCO,-20,-15
O=CCC(=O)CCO,O=CC=C(O)CCO,-8,-6
O=CCC(=O)CCO,O=CCC(O)=CCO,37,37
O=CCC(=O)CCc1ccccc1,O=CC=C(O)CCc1ccccc1,-18,-13
O=CCC(=O)CCc1ccccc1,O=C(C=CO)CCc1ccccc1,-18,-13
O=CCC(=O)CCc1ccccc1,OC=CC(O)=CCc1ccccc1,49,51
O=CCC(=O)CCc1ccccc1,O=CCC(O)=CCc1ccccc1,37,38
O=CCC(=O)COS(=O)(=O)O,O=CC=C(O)COS(=O)(=O)O,2,3
O=CCC(=O)COS(=O)(=O)O,O=CCC(O)=COS(=O)(=O)O,33,36
O=CCC(=O)COS(=O)(=O)O,O=S(=O)(O)OC=C(O)C=CO,59,57
O=CCC(=O)COS(=O)(=O)O,O=C(C=CO)COS(=O)(=O)O,-20,-16
O=CCC(=O)CS,OC=CC(O)C=S,71,78
O=CCC(=O)CS,OC=CC(O)=CS,24,30
O=CCC(=O)CS,O=C(C=CO)CS,-20,-14
O=CCC(=O)CS,O=CCC(O)C=S,47,51
O=NOCC(=O)CF,O=NOCC(O)=CF,34,36
O=NOCC(=O)CF,O=NOC=C(O)CF,29,29